Bond dissociation enthalpy by substituent (calculated, gas phase, 298.15 K, machine-learned potential, ±2 kJ/mol)

substituent: molecule; product; bond dissociation enthalpy (kJ/mol)
trimethylsilyl: C[Si](C)(C)N(Cc1ccccc1)C(=O)O; C[Si](C)(C)N(Cc1ccccc1)C([O])=O + [H]; 451.0
4-fluorophenyl: O=C(O)N(Cc1ccccc1)c1ccc(F)cc1; [O]C(=O)N(Cc1ccccc1)c1ccc(F)cc1 + [H]; 453.1
2-oxopropyl: CC(=O)CN(Cc1ccccc1)C(=O)O; CC(=O)CN(Cc1ccccc1)C([O])=O + [H]; 453.7
chloro: O=C(O)N(Cl)Cc1ccccc1; [O]C(=O)N(Cl)Cc1ccccc1 + [H]; 455.7
difluoromethyl: O=C(O)N(Cc1ccccc1)C(F)F; [O]C(=O)N(Cc1ccccc1)C(F)F + [H]; 460.8
H: O=C(O)NCc1ccccc1; [O]C(=O)NCc1ccccc1 + [H]; 461.0

phenyl: Clc1ccc(-c2ccccc2)nn1; Clc1c[c]c(-c2ccccc2)nn1 + [H]; 461.5
tert-butyl: CC(C)(C)c1ccc(Cl)nn1; CC(C)(C)c1[c]cc(Cl)nn1 + [H]; 461.8
vinyl: C=Cc1ccc(Cl)nn1; C=Cc1[c]cc(Cl)nn1 + [H]; 463.0
isopropyl: CC(C)c1ccc(Cl)nn1; CC(C)c1[c]cc(Cl)nn1 + [H]; 463.7
methyl: Cc1ccc(Cl)nn1; Cc1[c]cc(Cl)nn1 + [H]; 464.7
cyclopropyl: Clc1ccc(C2CC2)nn1; Clc1c[c]c(C2CC2)nn1 + [H]; 466.3
aminomethyl: NCc1ccc(Cl)nn1; NCc1[c]cc(Cl)nn1 + [H]; 467.7
hydroxymethyl: OCc1ccc(Cl)nn1; OCc1[c]cc(Cl)nn1 + [H]; 468.2
methylthio: CSc1ccc(Cl)nn1; CSc1[c]cc(Cl)nn1 + [H]; 468.5
cyano: N#Cc1ccc(Cl)nn1; N#Cc1[c]cc(Cl)nn1 + [H]; 473.9
nitro: O=[N+]([O-])c1ccc(Cl)nn1; O=[N+]([O-])c1[c]cc(Cl)nn1 + [H]; 478.5
methylsulfonyl: CS(=O)(=O)c1ccc(Cl)nn1; CS(=O)(=O)c1[c]cc(Cl)nn1 + [H]; 478.9